# Computed effects of one substituent (gas phase, 298.15 K, from a machine-learned potential, ±2 kJ/mol)

## Bond dissociation enthalpy

substituent: molecule | product | bond dissociation enthalpy (kJ/mol)
dimethylamino: CN(C)c1cccnc1N | CN(C)c1[c]ccnc1N + [H] | 468.0
H: Nc1ccccn1 | Nc1c[c]ccn1 + [H] | 468.5
4-aminophenyl: Nc1ccc(-c2cccnc2N)cc1 | Nc1ccc(-c2[c]ccnc2N)cc1 + [H] | 469.5
4-fluorophenyl: Nc1ncccc1-c1ccc(F)cc1 | Nc1ncc[c]c1-c1ccc(F)cc1 + [H] | 469.9
phenyl: Nc1ncccc1-c1ccccc1 | Nc1ncc[c]c1-c1ccccc1 + [H] | 469.9
methoxy: COc1cccnc1N | COc1[c]ccnc1N + [H] | 470.2
acetamido: CC(=O)Nc1cccnc1N | CC(=O)Nc1[c]ccnc1N + [H] | 471.4
formyl: Nc1ncccc1C=O | Nc1ncc[c]c1C=O + [H] | 471.4
hydroxy: Nc1ncccc1O | Nc1ncc[c]c1O + [H] | 472.1
methoxycarbonyl: COC(=O)c1cccnc1N | COC(=O)c1[c]ccnc1N + [H] | 472.3
mercapto: Nc1ncccc1S | Nc1ncc[c]c1S + [H] | 472.5
2-furyl: Nc1ncccc1-c1ccco1 | Nc1ncc[c]c1-c1ccco1 + [H] | 473.8
ethynyl: C#Cc1cccnc1N | C#Cc1[c]ccnc1N + [H] | 474.2
trifluoromethyl: Nc1ncccc1C(F)(F)F | Nc1ncc[c]c1C(F)(F)F + [H] | 474.8
acetoxy: CC(=O)Oc1cccnc1N | CC(=O)Oc1[c]ccnc1N + [H] | 475.0
methylsulfonyl: CS(=O)(=O)c1cccnc1N | CS(=O)(=O)c1[c]ccnc1N + [H] | 478.6
fluoro: Nc1ncccc1F | Nc1ncc[c]c1F + [H] | 480.1

## Proton affinity

substituent: molecule | product | proton affinity (kJ/mol)
nitro: COc1ccc2nc([N+](=O)[O-])[nH]c2c1 | COc1ccc2[nH+]c([N+](=O)[O-])[nH]c2c1 | 901.7
cyano: COc1ccc2nc(C#N)[nH]c2c1 | COc1ccc2[nH+]c(C#N)[nH]c2c1 | 909.6
trifluoromethyl: COc1ccc2nc(C(F)(F)F)[nH]c2c1 | COc1ccc2[nH+]c(C(F)(F)F)[nH]c2c1 | 922.7
fluoro: COc1ccc2nc(F)[nH]c2c1 | COc1ccc2[nH+]c(F)[nH]c2c1 | 923.4
carbamoyl: COc1ccc2nc(C(N)=O)[nH]c2c1 | COc1ccc2[nH+]c(C(N)=O)[nH]c2c1 | 926.4
formyl: COc1ccc2nc(C=O)[nH]c2c1 | COc1ccc2[nH+]c(C=O)[nH]c2c1 | 926.8
methylsulfonyl: COc1ccc2nc(S(C)(=O)=O)[nH]c2c1 | COc1ccc2[nH+]c(S(C)(=O)=O)[nH]c2c1 | 928.3
carboxy: COc1ccc2nc(C(=O)O)[nH]c2c1 | COc1ccc2[nH+]c(C(=O)O)[nH]c2c1 | 937.7
acetyl: COc1ccc2nc(C(C)=O)[nH]c2c1 | COc1ccc2[nH+]c(C(C)=O)[nH]c2c1 | 939.8
chloro: COc1ccc2nc(Cl)[nH]c2c1 | COc1ccc2[nH+]c(Cl)[nH]c2c1 | 941.2
hydroxy: COc1ccc2nc(O)[nH]c2c1 | COc1ccc2[nH+]c(O)[nH]c2c1 | 941.8
bromo: COc1ccc2nc(Br)[nH]c2c1 | COc1ccc2[nH+]c(Br)[nH]c2c1 | 946.0
mercapto: COc1ccc2nc(S)[nH]c2c1 | COc1ccc2[nH+]c(S)[nH]c2c1 | 958.1
methoxy: COc1ccc2nc(OC)[nH]c2c1 | COc1ccc2[nH+]c(OC)[nH]c2c1 | 960.1
methoxycarbonyl: COC(=O)c1nc2ccc(OC)cc2[nH]1 | COC(=O)c1[nH]c2cc(OC)ccc2[nH+]1 | 961.4
H: COc1ccc2nc[nH]c2c1 | COc1ccc2[nH+]c[nH]c2c1 | 964.6
ethynyl: C#Cc1nc2ccc(OC)cc2[nH]1 | C#Cc1[nH]c2cc(OC)ccc2[nH+]1 | 964.8
acetamido: COc1ccc2nc(NC(C)=O)[nH]c2c1 | COc1ccc2[nH+]c(NC(C)=O)[nH]c2c1 | 965.2
acetoxy: COc1ccc2nc(OC(C)=O)[nH]c2c1 | COc1ccc2[nH+]c(OC(C)=O)[nH]c2c1 | 968.5
methylthio: COc1ccc2nc(SC)[nH]c2c1 | COc1ccc2[nH+]c(SC)[nH]c2c1 | 969.3
vinyl: C=Cc1nc2ccc(OC)cc2[nH]1 | C=Cc1[nH]c2cc(OC)ccc2[nH+]1 | 975.8
hydroxymethyl: COc1ccc2nc(CO)[nH]c2c1 | COc1ccc2[nH+]c(CO)[nH]c2c1 | 977.8
amino: COc1ccc2nc(N)[nH]c2c1 | COc1ccc2[nH+]c(N)[nH]c2c1 | 981.3
methyl: COc1ccc2nc(C)[nH]c2c1 | COc1ccc2[nH+]c(C)[nH]c2c1 | 981.3
cyclopropyl: COc1ccc2nc(C3CC3)[nH]c2c1 | COc1ccc2[nH+]c(C3CC3)[nH]c2c1 | 985.6
phenyl: COc1ccc2nc(-c3ccccc3)[nH]c2c1 | COc1ccc2[nH+]c(-c3ccccc3)[nH]c2c1 | 987.0
ethyl: CCc1nc2ccc(OC)cc2[nH]1 | CCc1[nH]c2cc(OC)ccc2[nH+]1 | 987.6
isopropyl: COc1ccc2nc(C(C)C)[nH]c2c1 | COc1ccc2[nH+]c(C(C)C)[nH]c2c1 | 989.8
aminomethyl: COc1ccc2nc(CN)[nH]c2c1 | COc1ccc2[nH+]c(CN)[nH]c2c1 | 990.4
benzyl: COc1ccc2nc(Cc3ccccc3)[nH]c2c1 | COc1ccc2[nH+]c(Cc3ccccc3)[nH]c2c1 | 994.3
tert-butyl: COc1ccc2nc(C(C)(C)C)[nH]c2c1 | COc1ccc2[nH+]c(C(C)(C)C)[nH]c2c1 | 994.3
dimethylamino: COc1ccc2nc(N(C)C)[nH]c2c1 | COc1ccc2[nH+]c(N(C)C)[nH]c2c1 | 1003.9